Enthalpies of homolysis (computed, isolated molecules, 298.15 K, some bonds left out, machine-learned potential, ±0.5 kcal/mol)

CC(=O)NCP(C)(C)=O

bond	radicals formed	enthalpy of homolysis (kcal/mol)
N-H	CC(=O)[N]CP(C)(C)=O + hydrogen atom, [H]	106.1
C-H	[CH2]P(C)(=O)CNC(C)=O + hydrogen atom, [H]	102.8
C-H	[CH2]C(=O)NCP(C)(C)=O + hydrogen atom, [H]	98.4
C-N	acetyl radical, C[C]=O + CP(C)(=O)C[NH]	96.6
C-N	CC([NH])=O + [CH2]P(C)(C)=O	95.6
C-C	methyl radical, [CH3] + CP(C)(=O)CN[C]=O	89.4
C-H	CC(=O)N[CH]P(C)(C)=O + hydrogen atom, [H]	88.5
C-P	CC(=O)NC[P](C)=O + methyl radical, [CH3]	87.0
C-P	[CH2]NC(C)=O + C[P](C)=O	78.6

CCC=NCC(=O)OC

bond	radicals formed	enthalpy of homolysis (kcal/mol)
C-H	[CH2]CC=NCC(=O)OC + hydrogen atom, [H]	101.9
C-O	CCC=NC[C]=O + methoxy radical, C[O]	99.9
C-H	[CH2]OC(=O)CN=CCC + hydrogen atom, [H]	99.5
C-H	CC[C]=NCC(=O)OC + hydrogen atom, [H]	97.2
C-C	ethyl radical, [CH2]C + [CH]=NCC(=O)OC	90.8
C-H	C[CH]C=NCC(=O)OC + hydrogen atom, [H]	87.7
C-O	CCC=NCC([O])=O + methyl radical, [CH3]	87.7
C-H	CCC=N[CH]C(=O)OC + hydrogen atom, [H]	84.5
C-C	[CH2]N=CCC + CO[C]=O	80.2
C-C	methyl radical, [CH3] + [CH2]C=NCC(=O)OC	79.4
C-N	CCC=[N] + [CH2]C(=O)OC	69.1

OCCc1c[nH]cn1

bond	radicals formed	enthalpy of homolysis (kcal/mol)
C-H	OCCc1[c][nH]cn1 + hydrogen atom, [H]	120.9
C-H	OCCc1c[nH][c]n1 + hydrogen atom, [H]	117.3
C-C	[CH2]CO + [c]1c[nH]cn1	112.4
O-H	[O]CCc1c[nH]cn1 + hydrogen atom, [H]	107.4
C-O	hydroxyl radical, [OH] + [CH2]Cc1c[nH]cn1	97.9
C-H	O[CH]Cc1c[nH]cn1 + hydrogen atom, [H]	94.2
N-H	OCCC1=C[N]C=N1 + hydrogen atom, [H]	94.0
C-H	OC[CH]c1c[nH]cn1 + hydrogen atom, [H]	90.6
C-C	[CH2]O + [CH2]c1c[nH]cn1	79.1

C#CCN=CCC=C

bond	radicals formed	enthalpy of homolysis (kcal/mol)
C-H	[C]#CCN=CCC=C + hydrogen atom, [H]	133.4
C-H	[CH]=CCC=NCC#C + hydrogen atom, [H]	111.3
C-C	[C]#C + [CH2]N=CCC=C	110.9
C-H	C#CCN=CC[C]=C + hydrogen atom, [H]	108.4
C-H	C#CCN=[C]CC=C + hydrogen atom, [H]	98.1
C-C	C#CCN=C[CH2] + vinyl radical, [CH]=C	89.5
C-H	C#C[CH]N=CCC=C + hydrogen atom, [H]	79.9
C-H	C#CCN=C[CH]C=C + hydrogen atom, [H]	77.7
C-C	[CH]=NCC#C + allyl radical, [CH2]C=C	76.0
C-N	C#C[CH2] + C=CCC=[N]	61.5

CS(=O)(=O)COCO

bond	radicals formed	enthalpy of homolysis (kcal/mol)
O-H	CS(=O)(=O)COC[O] + hydrogen atom, [H]	106.5
C-H	[CH2]S(=O)(=O)COCO + hydrogen atom, [H]	105.0
C-O	[CH2]OCS(C)(=O)=O + hydroxyl radical, [OH]	101.5
C-H	CS(=O)(=O)CO[CH]O + hydrogen atom, [H]	96.9
C-H	CS(=O)(=O)[CH]OCO + hydrogen atom, [H]	96.5
C-O	CS(=O)(=O)C[O] + [CH2]O	94.0
C-O	[CH2]S(C)(=O)=O + [O]CO	87.9
C-S	methyl radical, [CH3] + O=[S](=O)COCO	72.7
C-S	C[S](=O)=O + [CH2]OCO	69.9

C#CCOc1nncs1

bond	radicals formed	enthalpy of homolysis (kcal/mol)
C-H	[C]#CCOc1nncs1 + hydrogen atom, [H]	134.0
C-C	[C]#C + [CH2]Oc1nncs1	121.6
C-H	C#CCOc1nn[c]s1 + hydrogen atom, [H]	113.2
C-O	C#CC[O] + [c]1nncs1	105.3
C-H	C#C[CH]Oc1nncs1 + hydrogen atom, [H]	88.3
C-O	C#C[CH2] + [O]c1nncs1	50.7

CC(=O)NC1(O)CS1

bond	radicals formed	enthalpy of homolysis (kcal/mol)
C-N	CC([NH])=O + O[C]1CS1	99.2
C-O	CC(=O)N[C]1CS1 + hydroxyl radical, [OH]	98.8
C-H	[CH2]C(=O)NC1(O)CS1 + hydrogen atom, [H]	98.3
C-C	methyl radical, [CH3] + O=[C]NC1(O)CS1	91.1

O=COCCCC(=O)O

bond	radicals formed	enthalpy of homolysis (kcal/mol)
O-H	[O]C(=O)CCCOC=O + hydrogen atom, [H]	110.3
C-O	O=[C]CCCOC=O + hydroxyl radical, [OH]	109.9
C-H	O=COC[CH]CC(=O)O + hydrogen atom, [H]	100.6
C-O	formyl radical, [CH]=O + [O]CCCC(=O)O	99.4
C-H	O=[C]OCCCC(=O)O + hydrogen atom, [H]	98.7
C-H	O=CO[CH]CCC(=O)O + hydrogen atom, [H]	98.7
C-H	O=COCC[CH]C(=O)O + hydrogen atom, [H]	95.1
C-C	[CH2]CCOC=O + O=[C]O	93.6
C-O	[O]C=O + [CH2]CCC(=O)O	92.5
C-C	[CH2]OC=O + [CH2]CC(=O)O	90.2
C-C	[CH2]COC=O + [CH2]C(=O)O	87.4